Computed dissociation curves (gas phase, molecules kept rigid in the shapes that they have in contact, zero with the same shapes far apart, ±0.4 kJ/mol)

**C=NC(=O)CF and C=O, C···O**

distance (Å): interaction energy (kJ/mol)
2.48: -16.9
2.68: -27.9
2.88: -30.4
3.08: -29.0
3.28: -26.0
3.58: -20.8
3.88: -16.3
4.38: -10.9
4.88: -7.5
5.88: -3.8
6.88: -2.2
8.88: -1.0

**CC(C)=C=O and c1cc[nH]c1, C···N**

2.84: -9.5
3.04: -19.5
3.24: -21.7
3.44: -20.4
3.64: -17.9
3.94: -13.9
4.24: -10.5
4.74: -6.6
5.24: -4.2
6.24: -2.0
7.24: -1.1
9.24: -0.5

**N/N=C/O and Cc1ccccc1, C···C**

3.09: -10.9
3.29: -19.7
3.49: -21.8
3.69: -20.8
3.89: -18.4
4.19: -14.4
4.49: -10.9
4.99: -6.8
5.49: -4.3
6.49: -1.9
7.49: -1.0
9.49: -0.3

**O=CCCCBr and Nc1ccccc1, C···C**

2.77: -15.4
2.97: -28.2
3.17: -31.1
3.37: -29.4
3.57: -25.9
3.87: -20.2
4.17: -15.4
4.67: -9.7
5.17: -6.2
6.17: -2.8
7.17: -1.5
9.17: -0.5

**Fc1cnc[nH]1 and Clc1ccccc1, C···Cl**

3.55: -13.0
3.75: -20.9
3.95: -22.8
4.15: -21.7
4.35: -19.4
4.65: -15.4
4.95: -11.9
5.45: -7.4
5.95: -4.7
6.95: -1.9
7.95: -0.8
9.95: -0.2

**C[N+](C)(C)C and CS(C)=O, C···O**

2.76: -69.0
2.96: -82.2
3.16: -85.4
3.36: -83.3
3.56: -78.5
3.86: -69.6
4.16: -60.6
4.66: -48.0
5.16: -38.6
6.16: -26.4
7.16: -19.3
9.16: -11.3